## Electron affinities of radicals (computed, gas phase, 298.15 K, ±2 kJ/mol)

radical: anion; electron affinity (kJ/mol)
- [O]Cc1ccc2cc(S)oc2c1: [O-]Cc1ccc2cc(S)oc2c1; 224
- OCc1ccc2cc([S])oc2c1: OCc1ccc2cc([S-])oc2c1; 258
- [O]Cc1ccc2ccoc2c1: [O-]Cc1ccc2ccoc2c1; 214
- [O]c1cc2ccc(C3CC3)cc2o1: [O-]c1cc2ccc(C3CC3)cc2o1; 217
- [O]c1cc2ccc(Cl)cc2o1: [O-]c1cc2ccc(Cl)cc2o1; 247
- [O]c1cc2ccc(F)cc2o1: [O-]c1cc2ccc(F)cc2o1; 234
- [O]c1cc2ccc(S)cc2o1: [O-]c1cc2ccc(S)cc2o1; 240
- Oc1cc2ccc([S])cc2o1: Oc1cc2ccc([S-])cc2o1; 219
- [O]c1ccc2cc(-c3ccccc3)oc2c1: [O-]c1ccc2cc(-c3ccccc3)oc2c1; 228
- [O]c1ccc2cc(C(F)(F)F)oc2c1: [O-]c1ccc2cc(C(F)(F)F)oc2c1; 262